Bonds broken and formed (calculated, gas phase, 298.15 K, bond dissociation enthalpies in kJ/mol, ±2 kJ/mol)

O=C(C=CCF)CC(F)(F)F + hydrogen fluoride, F -> O=C(F)CC(F)(F)F + C=CCF: ΔH 11 kJ/mol
  broken: C-C in O=C(C=CCF)CC(F)(F)F 407, F-H in hydrogen fluoride, F 570
  formed: C-F in O=C(F)CC(F)(F)F 499, C-H in C=CCF 467